**Conformers of COC(=O)[C@H]1CSC[C@]2(S(N)(=O)=O)C[C@](NN)(N(C)C)OC[C@H]12 (computed, isolated molecules, atoms numbered as in the SMILES, hydrogens last, from a machine-learned potential, ±0.4 kJ/mol)**

{"conformer": "1", "shape": "C1-O2-C3-O4 1°; O2-C3-C5-C6 -69°; C8-C9-S10-N11 -78°; C9-S10-N11-H32 -82°; C14-C15-N16-N17 -54°; hydrogen bond N16-H···O12 1.96 Å; hydrogen bond N17-H···N18 2.27 Å", "energy_above_the_lowest_kj_per_mol": 0.00}
{"conformer": "2", "shape": "C1-O2-C3-O4 1°; O2-C3-C5-C6 87°; C8-C9-S10-N11 75°; C9-S10-N11-H32 140°; C14-C15-N16-N17 -174°", "energy_above_the_lowest_kj_per_mol": 0.66}
{"conformer": "3", "shape": "C1-O2-C3-O4 2°; O2-C3-C5-C6 81°; C8-C9-S10-N11 -37°; C9-S10-N11-H32 -138°; C14-C15-N16-N17 68°", "energy_above_the_lowest_kj_per_mol": 1.25}
{"conformer": "4", "shape": "C1-O2-C3-O4 0°; O2-C3-C5-C6 -70°; C8-C9-S10-N11 74°; C9-S10-N11-H32 -90°; C14-C15-N16-N17 -173°", "energy_above_the_lowest_kj_per_mol": 4.02}
{"conformer": "5", "shape": "C1-O2-C3-O4 -2°; O2-C3-C5-C6 -170°; C8-C9-S10-N11 -63°; C9-S10-N11-H32 114°; C14-C15-N16-N17 -168°; hydrogen bond N17-H···N18 2.20 Å", "energy_above_the_lowest_kj_per_mol": 5.98}